Relaxed molecules, calculated positions (Å). Atoms in no particular order

atom x y z
C1 0.201 1.413 -0.047
N2 0.530 1.013 1.226
O3 0.504 2.358 -0.719
H4 1.271 1.335 1.828
C5 -0.632 0.139 -0.271
C6 -0.103 -0.298 1.123
H7 -1.705 0.320 -0.266
C8 -0.244 -0.680 -1.494
O9 -1.025 -0.598 2.119
H10 -1.601 0.163 2.235
H11 -0.826 -1.600 -1.541
C12 1.178 -1.031 -1.479
H13 -0.450 -0.105 -2.395
N14 2.298 -1.304 -1.414
H15 0.601 -1.127 1.097

SMILES: N#CC[C@@H]1C(=O)N[C@H]1O


atom x y z
C1 -1.423 1.334 -2.946
C2 -0.337 -0.695 2.998
C3 1.155 0.421 1.470
C4 -0.800 -1.489 1.952
O5 -1.142 0.221 -3.638
H6 2.049 0.535 -0.968
H7 -0.738 -0.822 3.993
H8 -0.652 -1.938 -0.143
C9 -0.287 -1.325 0.672
C10 0.699 -0.369 0.419
H11 1.918 1.167 1.285
C12 0.176 0.261 -1.928
C13 -0.635 1.429 -1.852
C14 0.641 0.261 2.754
H15 -0.629 2.195 -1.098
H16 1.643 -1.132 -1.356
H17 -2.203 1.954 -3.352
H18 -1.559 -2.236 2.133
H19 1.006 0.881 3.561
C20 1.238 -0.193 -0.979
N21 -0.120 -0.462 -2.979

SMILES: c1ccc(Cc2ccon2)cc1


atom x y z
C1 -0.959 0.479 -0.162
H2 0.836 1.021 -1.920
H3 -3.687 0.428 -0.067
H4 -3.250 -1.238 0.276
C5 2.303 -1.016 -0.488
C6 -3.266 -0.230 0.692
C7 0.533 0.431 0.127
C8 2.683 0.322 -1.059
H9 0.702 0.900 1.100
H10 1.518 2.175 -0.777
H11 3.472 0.777 -0.454
C12 -1.852 0.169 1.020
H13 3.062 0.258 -2.079
H14 -0.091 -1.721 1.982
O15 -1.460 0.255 2.165
H16 -3.878 -0.216 1.589
H17 2.930 -1.895 -0.541
C18 1.131 -0.962 0.153
C19 1.369 1.114 -0.971
S20 0.354 -2.356 0.890
H21 -1.235 1.491 -0.483
H22 -1.216 -0.183 -0.993

SMILES: CC(=O)C[C@@H]1CCC=C1S


atom x y z
C1 0.564 -1.426 2.029
H2 2.106 2.360 -0.211
N3 -2.118 0.216 -2.538
O4 -3.150 0.365 -3.118
H5 -1.574 -0.879 0.428
H6 1.051 -2.985 0.312
H7 0.008 2.554 -1.553
C8 1.305 1.649 -0.074
S9 1.699 -2.728 1.454
C10 -0.754 -0.186 0.299
O11 -1.158 -0.452 -2.800
C12 0.413 -0.305 1.047
C13 1.440 0.621 0.849
C14 -0.869 0.843 -0.625
C15 0.141 1.766 -0.827
H16 -0.401 -1.865 2.266
O17 -2.069 0.995 -1.318
H18 2.354 0.526 1.420
H19 1.009 -1.071 2.958

SMILES: O=[N+]([O-])Oc1cccc(CS)c1